Conformers, computed (isolated molecules, atoms numbered as in the SMILES, hydrogens last, ±0.1 kcal/mol)

CO[C@H]1C[C@H](C(N)=O)O[C@@H]1S(=O)(=O)c1ccc(S(N)(=O)=O)cc1F:

conformer	shape	energy above the lowest (kcal/mol)
1	C1-O2-C3-C4 166°; C4-C5-C6-N7 -82°; C5-C6-N7-H32 170°; O9-C10-S11-O12 -50°; C10-S11-C14-C15 -118°; hydrogen bond N7-H···O12 2.13 Å	0.00
2	C1-O2-C3-C4 167°; C4-C5-C6-N7 -82°; C5-C6-N7-H32 9°; O9-C10-S11-O12 179°; C10-S11-C14-C15 -117°; hydrogen bond N7-H···O13 2.14 Å	0.07
3	C1-O2-C3-C4 154°; C4-C5-C6-N7 -104°; C5-C6-N7-H32 174°; O9-C10-S11-O12 -57°; C10-S11-C14-C15 -116°; hydrogen bond N7-H···O12 2.01 Å	1.35
4	C1-O2-C3-C4 82°; C4-C5-C6-N7 -116°; C5-C6-N7-H32 177°; O9-C10-S11-O12 -53°; C10-S11-C14-C15 115°; hydrogen bond N7-H···O12 2.08 Å	1.36
5	C1-O2-C3-C4 81°; C4-C5-C6-N7 -118°; C5-C6-N7-H32 177°; O9-C10-S11-O12 80°; C10-S11-C14-C15 114°; hydrogen bond N7-H···O13 2.09 Å	1.38

CO[C@H]1C[C@@H](C(N)=O)O[C@@H]1S(=O)(=O)c1ccc(S(N)(=O)=O)cc1F:

conformer	shape	energy above the lowest (kcal/mol)
1	C1-O2-C3-C4 70°; C4-C5-C6-N7 137°; C5-C6-N7-H32 -175°; O9-C10-S11-O12 -59°; C10-S11-C14-C15 -120°	0.00
2	C1-O2-C3-C4 167°; C4-C5-C6-N7 110°; C5-C6-N7-H32 4°; O9-C10-S11-O12 171°; C10-S11-C14-C15 -118°	0.35
3	C1-O2-C3-C4 74°; C4-C5-C6-N7 110°; C5-C6-N7-H32 -180°; O9-C10-S11-O12 -56°; C10-S11-C14-C15 -119°	1.79
4	C1-O2-C3-C4 68°; C4-C5-C6-N7 140°; C5-C6-N7-H32 -13°; O9-C10-S11-O12 63°; C10-S11-C14-C15 -95°	3.12
5	C1-O2-C3-C4 72°; C4-C5-C6-N7 115°; C5-C6-N7-H32 6°; O9-C10-S11-O12 -70°; C10-S11-C14-C15 -98°	3.80

CO[C@H]1C[C@H]([C@H](S)c2cc(N(C)O)n[nH]2)C[C@H]1S:

conformer	shape	energy above the lowest (kcal/mol)
1	C1-O2-C3-C4 171°; C4-C5-C6-S7 -56°; C5-C6-S7-H27 -75°; C5-C6-C8-C9 -24°; C9-C10-N11-C12 -153°	0.00
2	C1-O2-C3-C4 80°; C4-C5-C6-S7 173°; C5-C6-S7-H27 43°; C5-C6-C8-C9 -106°; C9-C10-N11-C12 -154°	0.74
3	C1-O2-C3-C4 173°; C4-C5-C6-S7 66°; C5-C6-S7-H27 -76°; C5-C6-C8-C9 61°; C9-C10-N11-C12 153°	2.07
4	C1-O2-C3-C4 83°; C4-C5-C6-S7 -67°; C5-C6-S7-H27 167°; C5-C6-C8-C9 -75°; C9-C10-N11-C12 51°; hydrogen bond O13-H···N14 1.94 Å	2.17
5	C1-O2-C3-C4 69°; C4-C5-C6-S7 -178°; C5-C6-S7-H27 -175°; C5-C6-C8-C9 -110°; C9-C10-N11-C12 54°; hydrogen bond O13-H···N14 1.96 Å	2.45